Calculated electron affinities of radicals (gas phase, 298.15 K, ±0.5 kcal/mol):

| radical | anion | electron affinity (kcal/mol) |
| --- | --- | --- |
| CC[C](O)C(=O)OCC1CC1 | CC[C-](O)C(=O)OCC1CC1 | 26.9 |
| CCC(O)C(=O)OCC[NH] | CCC(O)C(=O)OCC[NH-] | 28.1 |
| CC[C](O)C(=O)OCN(C)C | CC[C-](O)C(=O)OCN(C)C | 29.4 |
| CC[C](O)C(=O)OCCc1ccccc1 | CC[C-](O)C(=O)OCCc1ccccc1 | 30.2 |
| CC[C](O)C(=O)OCCN | CC[C-](O)C(=O)OCCN | 30.5 |
| CC[C](O)C(=O)OCOC | CC[C-](O)C(=O)OCOC | 32.5 |
| CC[C](O)C(=O)OCS | CC[C-](O)C(=O)OCS | 33.6 |
| CC[C](O)C(=O)OCSC | CC[C-](O)C(=O)OCSC | 34.0 |
| CC[C](O)C(=O)OCF | CC[C-](O)C(=O)OCF | 34.8 |
| CC[C](O)C(=O)OCOC(C)=O | CC[C-](O)C(=O)OCOC(C)=O | 35.4 |
| CC[C](O)C(=O)OCNC(C)=O | CC[C-](O)C(=O)OCNC(C)=O | 36.9 |
| CC[C](O)C(=O)OCC(N)=O | CC[C-](O)C(=O)OCC(N)=O | 41.8 |
| CCC(O)C(=O)O[CH]C(N)=O | CCC(O)C(=O)O[CH-]C(N)=O | 43.9 |
| CC[C](O)C(=O)OCS(C)(=O)=O | CC[C-](O)C(=O)OCS(C)(=O)=O | 44.6 |
| [CH2]C(=O)NCOC(=O)C(O)CC | [CH2-]C(=O)NCOC(=O)C(O)CC | 46.0 |
| [CH2]C(=O)OCOC(=O)C(O)CC | [CH2-]C(=O)OCOC(=O)C(O)CC | 53.8 |
| CCC([O])C(=O)OCC1CC1 | CCC([O-])C(=O)OCC1CC1 | 54.4 |
| CCC([O])C(=O)OCN(C)C | CCC([O-])C(=O)OCN(C)C | 54.8 |
| CCC(O)C(=O)O[CH]S(C)(=O)=O | CCC(O)C(=O)O[CH-]S(C)(=O)=O | 56.6 |
| CCC([O])C(=O)OCS | CCC([O-])C(=O)OCS | 57.6 |
| CCC([O])C(=O)OCOC | CCC([O-])C(=O)OCOC | 58.6 |
| CCC([O])C(=O)OCNC(C)=O | CCC([O-])C(=O)OCNC(C)=O | 58.7 |
| CCC([O])C(=O)OCOC(C)=O | CCC([O-])C(=O)OCOC(C)=O | 59.2 |
| CCC([O])C(=O)OCC(N)=O | CCC([O-])C(=O)OCC(N)=O | 59.5 |
| CCC([O])C(=O)OCF | CCC([O-])C(=O)OCF | 60.4 |
| CCC([O])C(=O)OCCc1ccccc1 | CCC([O-])C(=O)OCCc1ccccc1 | 61.7 |
| CCC(O)C(=O)OC[S] | CCC(O)C(=O)OC[S-] | 61.7 |
| CCC([O])C(=O)OCSC | CCC([O-])C(=O)OCSC | 62.4 |
| CCC([O])C(=O)OCCN | CCC([O-])C(=O)OCCN | 62.6 |
| [CH2]S(=O)(=O)COC(=O)C(O)CC | [CH2-]S(=O)(=O)COC(=O)C(O)CC | 63.0 |
| CCC([O])C(=O)OCS(C)(=O)=O | CCC([O-])C(=O)OCS(C)(=O)=O | 72.6 |
| CCC(O)C(=O)OC[N]C(C)=O | CCC(O)C(=O)OC[N-]C(C)=O | 75.7 |
| CCC(O)C(=O)OCC([NH])=O | CCC(O)C(=O)OCC([NH-])=O | 80.0 |